Calculated deprotonation enthalpies (isolated molecules, 298.15 K, from a machine-learned potential, ±2 kJ/mol)

**C=CCNS(=O)(=O)CC(C)(C)C**

ion formed: atom | deprotonation enthalpy (kJ/mol)
- C=CC[N-]S(=O)(=O)CC(C)(C)C: N | 1437
- C=CCNS(=O)(=O)[CH-]C(C)(C)C: C | 1526

**C=CCNS(=O)(=O)CC(C)C**

- C=CC[N-]S(=O)(=O)CC(C)C: N | 1440
- C=CCNS(=O)(=O)[CH-]C(C)C: C | 1533

**C=CCNS(=O)(=O)CC(F)(F)F**

- C=CC[N-]S(=O)(=O)CC(F)(F)F: N | 1406
- C=CCNS(=O)(=O)[CH-]C(F)(F)F: C | 1447